Calculated interaction energies (isolated molecules, molecules kept rigid in the shapes that they have in contact, zero with the same shapes far apart, ±0.4 kJ/mol)

OCCCl and CC(=O)O (acetic acid), O···H

distance (Å): interaction energy (kJ/mol)
- 1.36: -11.1
- 1.56: -40.5
- 1.76: -46.6
- 1.96: -43.4
- 2.16: -37.3
- 2.46: -27.8
- 2.76: -20.2
- 3.26: -12.0
- 3.76: -7.4
- 4.76: -3.2
- 5.76: -1.6
- 7.76: -0.6

CS[C@@H]1O[C@@H]1C and COC=O (methyl formate), O···C

- 2.58: -10.1
- 2.78: -19.3
- 2.98: -21.4
- 3.18: -20.2
- 3.38: -17.9
- 3.68: -14.1
- 3.98: -10.8
- 4.48: -6.9
- 4.98: -4.5
- 5.98: -2.1
- 6.98: -1.2
- 8.98: -0.4